**Conformers (calculated, gas phase, atoms numbered as in the SMILES, hydrogens last, ±0.4 kJ/mol)**

**C=CO[C@H](/C=C\Cl)[C@@H]1CO1**

conformer: shape, relative energy (kJ/mol)
- 1: C1-C2-O3-C4 -1°; C2-O3-C4-C5 -76°; O3-C4-C5-C6 136°; O3-C4-C8-C9 -96°, 0.0
- 2: C1-C2-O3-C4 171°; C2-O3-C4-C5 -71°; O3-C4-C5-C6 130°; O3-C4-C8-C9 158°, 3.5
- 3: C1-C2-O3-C4 -177°; C2-O3-C4-C5 -158°; O3-C4-C5-C6 154°; O3-C4-C8-C9 19°, 3.6
- 4: C1-C2-O3-C4 -12°; C2-O3-C4-C5 -147°; O3-C4-C5-C6 153°; O3-C4-C8-C9 26°, 5.5
- 5: C1-C2-O3-C4 -168°; C2-O3-C4-C5 67°; O3-C4-C5-C6 137°; O3-C4-C8-C9 161°, 6.3

**CN[C@H]1NC[C@](C=O)(C(=O)OC)C[C@@H](O)S1**

- 1: C1-N2-C3-N4 172°; C5-C6-C7-O8 -21°; C5-C6-C9-O10 -11°; C6-C9-O11-C12 180°; C13-C14-O15-H32 70°; hydrogen bond O15-H···N4 1.90 Å, 0.0
- 2: C1-N2-C3-N4 66°; C5-C6-C7-O8 -17°; C5-C6-C9-O10 -19°; C6-C9-O11-C12 178°; C13-C14-O15-H32 132°; hydrogen bond N4-H···O8 2.25 Å; hydrogen bond O15-H···N2 2.03 Å, 9.1
- 3: C1-N2-C3-N4 66°; C5-C6-C7-O8 -14°; C5-C6-C9-O10 -50°; C6-C9-O11-C12 180°; C13-C14-O15-H32 132°; hydrogen bond N4-H···O8 2.21 Å; hydrogen bond O15-H···N2 2.03 Å, 10.1
- 4: C1-N2-C3-N4 66°; C5-C6-C7-O8 -6°; C5-C6-C9-O10 -87°; C6-C9-O11-C12 -176°; C13-C14-O15-H32 131°; hydrogen bond N4-H···O8 2.16 Å; hydrogen bond O15-H···N2 2.01 Å, 10.6
- 5: C1-N2-C3-N4 170°; C5-C6-C7-O8 9°; C5-C6-C9-O10 -173°; C6-C9-O11-C12 -180°; C13-C14-O15-H32 59°; hydrogen bond O15-H···N4 1.98 Å, 10.7

**CN[C@H]1NC[C@@](C=O)(C(=O)OC)C[C@@H](O)S1**

- 1: C1-N2-C3-N4 68°; C5-C6-C7-O8 -155°; C5-C6-C9-O10 -95°; C6-C9-O11-C12 -177°; C13-C14-O15-H32 80°; hydrogen bond O15-H···N2 2.11 Å, 0.0
- 2: C1-N2-C3-N4 59°; C5-C6-C7-O8 18°; C5-C6-C9-O10 -139°; C6-C9-O11-C12 178°; C13-C14-O15-H32 174°, 1.7
- 3: C1-N2-C3-N4 171°; C5-C6-C7-O8 -110°; C5-C6-C9-O10 161°; C6-C9-O11-C12 -178°; C13-C14-O15-H32 52°; hydrogen bond O15-H···O10 1.89 Å, 2.4
- 4: C1-N2-C3-N4 72°; C5-C6-C7-O8 -22°; C5-C6-C9-O10 -116°; C6-C9-O11-C12 -178°; C13-C14-O15-H32 176°, 5.6
- 5: C1-N2-C3-N4 75°; C5-C6-C7-O8 -103°; C5-C6-C9-O10 -124°; C6-C9-O11-C12 180°; C13-C14-O15-H32 59°, 9.8

**O=S(=O)(N[C@H]1CNCC[C@H]2CCCC[C@@H]21)c1ccccc1**

- 1: O1-S2-N4-C5 -48°; S2-N4-C5-C6 94°; O1-S2-C16-C17 -161°; C9 on C10 equatorial; C5 on C15 equatorial, 0.0
- 2: O1-S2-N4-C5 -177°; S2-N4-C5-C6 100°; O1-S2-C16-C17 27°; C9 on C10 equatorial; C5 on C15 equatorial, 3.4
- 3: O1-S2-N4-C5 -173°; S2-N4-C5-C6 -53°; O1-S2-C16-C17 -145°; C9 on C10 equatorial; C5 on C15 equatorial, 11.5
- 4: O1-S2-N4-C5 -62°; S2-N4-C5-C6 -82°; O1-S2-C16-C17 -167°; C9 on C10 equatorial; C5 on C15 equatorial, 14.3
- 5: O1-S2-N4-C5 -48°; S2-N4-C5-C6 -67°; O1-S2-C16-C17 6°; C9 on C10 equatorial; C5 on C15 equatorial, 17.0

**O=S(=O)(N[C@H]1CNCC[C@@H]2CCCC[C@H]21)c1ccccc1**

- 1: O1-S2-N4-C5 -46°; S2-N4-C5-C6 105°; O1-S2-C16-C17 17°; C9 on C10 equatorial; C5 on C15 equatorial, 0.0
- 2: O1-S2-N4-C5 -45°; S2-N4-C5-C6 103°; O1-S2-C16-C17 21°, 15.3
- 3: O1-S2-N4-C5 -30°; S2-N4-C5-C6 91°; O1-S2-C16-C17 -171°; C9 on C10 equatorial; C5 on C15 equatorial, 16.4
- 4: O1-S2-N4-C5 -35°; S2-N4-C5-C6 94°; O1-S2-C16-C17 7°; C9 on C10 equatorial; C5 on C15 equatorial, 18.8
- 5: O1-S2-N4-C5 -29°; S2-N4-C5-C6 87°; O1-S2-C16-C17 11°, 20.6

**OB(O)ONc1cnnnc1S**

- 1: H13-O1-B2-O3 -179°; O1-B2-O3-H14 -180°; O1-B2-O4-N5 -180°; B2-O4-N5-C6 -122°; O4-N5-C6-C7 19°, 0.0
- 2: H13-O1-B2-O3 0°; O1-B2-O3-H14 179°; O1-B2-O4-N5 -6°; B2-O4-N5-C6 143°; O4-N5-C6-C7 15°; hydrogen bond N5-H···O1 2.10 Å, 2.0
- 3: H13-O1-B2-O3 -179°; O1-B2-O3-H14 -1°; O1-B2-O4-N5 -175°; B2-O4-N5-C6 -148°; O4-N5-C6-C7 -13°, 7.0
- 4: H13-O1-B2-O3 180°; O1-B2-O3-H14 179°; O1-B2-O4-N5 -2°; B2-O4-N5-C6 122°; O4-N5-C6-C7 -19°, 8.0
- 5: H13-O1-B2-O3 0°; O1-B2-O3-H14 0°; O1-B2-O4-N5 -178°; B2-O4-N5-C6 -109°; O4-N5-C6-C7 14°, 23.7